**Computed acidities of C[Si](C)(C)c1ccccc1Oc1cc(C#N)ccc1N (gas phase, 298.15 K, machine-learned potential, ±3 kJ/mol)**

| ion formed | atom | deprotonation enthalpy (kJ/mol) |
| --- | --- | --- |
| C[Si](C)(C)c1ccccc1Oc1cc(C#N)ccc1[NH-] | N | 1439.1 |